**Calculated conformers (isolated molecules, atoms numbered as in the SMILES, hydrogens last, ±0.4 kJ/mol)**

FC(F)[C@@]1(O[C@@H]2CCNCN2)CCCc2cnncc2C1:

conformer: shape | energy above the lowest (kJ/mol)
- 1: F1-C2-C4-O5 -170°; C2-C4-O5-C6 -167°; C4-O5-C6-C7 -145°; O5 on C6 equatorial | 0.0
- 2: F1-C2-C4-O5 -45°; C2-C4-O5-C6 -77°; C4-O5-C6-C7 -176°; O5 on C6 equatorial | 0.5
- 3: F1-C2-C4-O5 61°; C2-C4-O5-C6 -167°; C4-O5-C6-C7 -146°; O5 on C6 equatorial | 1.3
- 4: F1-C2-C4-O5 -53°; C2-C4-O5-C6 -69°; C4-O5-C6-C7 -164°; O5 on C6 equatorial | 2.7
- 5: F1-C2-C4-O5 -60°; C2-C4-O5-C6 -167°; C4-O5-C6-C7 -143°; O5 on C6 equatorial | 3.1

FC(F)[C@@]1(O[C@H]2CCNCN2)CCCc2cnncc2C1:

- 1: F1-C2-C4-O5 171°; C2-C4-O5-C6 77°; C4-O5-C6-C7 167°; O5 on C6 equatorial | 0.0
- 2: F1-C2-C4-O5 63°; C2-C4-O5-C6 -150°; C4-O5-C6-C7 171°; O5 on C6 equatorial | 4.2
- 3: F1-C2-C4-O5 77°; C2-C4-O5-C6 -51°; C4-O5-C6-C7 157°; O5 on C6 equatorial | 4.4
- 4: F1-C2-C4-O5 -58°; C2-C4-O5-C6 -69°; C4-O5-C6-C7 142°; O5 on C6 equatorial | 7.4
- 5: F1-C2-C4-O5 -80°; C2-C4-O5-C6 51°; C4-O5-C6-C7 145°; O5 on C6 equatorial | 7.8